## Bond dissociation enthalpies, calculated (isolated molecules, 298.15 K, from a machine-learned potential, ±0.02 eV)

### ON=CC1(Nc2ncc(Cl)cc2OC(F)(F)F)CCCCCS1

bond: radicals formed, bond dissociation enthalpy (eV)
N-O: hydroxyl radical ([OH]) + [N]=CC1(Nc2ncc(Cl)cc2OC(F)(F)F)CCCCCS1, 2.650
C-C: [CH]=NO + FC(F)(F)Oc1cc(Cl)cnc1N[C]1CCCCCS1, 3.592
C-N: ON=C[C]1CCCCCS1 + [NH]c1ncc(Cl)cc1OC(F)(F)F, 2.440
C-N: [NH]C1(C=NO)CCCCCS1 + FC(F)(F)Oc1[c]ncc(Cl)c1, 4.374
C-Cl: ON=CC1(Nc2nc[c]cc2OC(F)(F)F)CCCCCS1 + chlorine atom ([Cl]), 4.199
C-O: ON=CC1(Nc2[c]cc(Cl)cn2)CCCCCS1 + [O]C(F)(F)F, 4.636
C-O: [O]c1cc(Cl)cnc1NC1(C=NO)CCCCCS1 + F[C](F)F, 3.043
C-F: ON=CC1(Nc2ncc(Cl)cc2O[C](F)F)CCCCCS1 + fluorine atom ([F]), 5.413
O-H: [O]N=CC1(Nc2ncc(Cl)cc2OC(F)(F)F)CCCCCS1 + hydrogen atom ([H]), 3.683
C-H: ON=[C]C1(Nc2ncc(Cl)cc2OC(F)(F)F)CCCCCS1 + hydrogen atom ([H]), 4.564
N-H: ON=CC1([N]c2ncc(Cl)cc2OC(F)(F)F)CCCCCS1 + hydrogen atom ([H]), 4.094
C-H: ON=CC1(Nc2n[c]c(Cl)cc2OC(F)(F)F)CCCCCS1 + hydrogen atom ([H]), 4.616
C-H: ON=CC1(Nc2ncc(Cl)[c]c2OC(F)(F)F)CCCCCS1 + hydrogen atom ([H]), 5.007
C-H: ON=CC1(Nc2ncc(Cl)cc2OC(F)(F)F)[CH]CCCCS1 + hydrogen atom ([H]), 4.161
C-H: ON=CC1(Nc2ncc(Cl)cc2OC(F)(F)F)C[CH]CCCS1 + hydrogen atom ([H]), 4.089
C-H: ON=CC1(Nc2ncc(Cl)cc2OC(F)(F)F)CC[CH]CCS1 + hydrogen atom ([H]), 4.171
C-H: ON=CC1(Nc2ncc(Cl)cc2OC(F)(F)F)CCC[CH]CS1 + hydrogen atom ([H]), 4.087
C-H: ON=CC1(Nc2ncc(Cl)cc2OC(F)(F)F)CCCC[CH]S1 + hydrogen atom ([H]), 3.996

### COC(=O)c1ccc2cc(C=O)oc2c1

C-O: methyl radical ([CH3]) + [O]C(=O)c1ccc2cc(C=O)oc2c1, 3.822
C-O: methoxy radical (C[O]) + O=[C]c1ccc2cc(C=O)oc2c1, 4.373
C-C: CO[C]=O + O=Cc1cc2cc[c]cc2o1, 4.685
C-C: COC(=O)c1ccc2c[c]oc2c1 + formyl radical ([CH]=O), 4.540
C-H: [CH2]OC(=O)c1ccc2cc(C=O)oc2c1 + hydrogen atom ([H]), 4.312
C-H: COC(=O)c1[c]cc2cc(C=O)oc2c1 + hydrogen atom ([H]), 4.962
C-H: COC(=O)c1c[c]c2cc(C=O)oc2c1 + hydrogen atom ([H]), 4.948
C-H: COC(=O)c1ccc2[c]c(C=O)oc2c1 + hydrogen atom ([H]), 5.249
C-H: COC(=O)c1ccc2cc([C]=O)oc2c1 + hydrogen atom ([H]), 3.972
C-H: COC(=O)c1[c]c2oc(C=O)cc2cc1 + hydrogen atom ([H]), 5.045

### c1cc2c(s1)CC2

C-H: [c]1cc2c(s1)CC2 + hydrogen atom ([H]), 5.074
C-H: [c]1csc2c1CC2 + hydrogen atom ([H]), 5.003
C-H: [CH]1Cc2ccsc21 + hydrogen atom ([H]), 3.944
C-H: [CH]1Cc2sccc21 + hydrogen atom ([H]), 4.105

### C=Cc1ccc2c(F)c[nH]c2c1

C-C: vinyl radical ([CH]=C) + Fc1c[nH]c2c[c]ccc12, 5.047
C-F: C=Cc1ccc2[c]c[nH]c2c1 + fluorine atom ([F]), 5.528
C-H: [CH]=Cc1ccc2c(F)c[nH]c2c1 + hydrogen atom ([H]), 4.810
C-H: C=[C]c1ccc2c(F)c[nH]c2c1 + hydrogen atom ([H]), 4.453
C-H: C=Cc1[c]cc2c(F)c[nH]c2c1 + hydrogen atom ([H]), 4.887
C-H: C=Cc1c[c]c2c(F)c[nH]c2c1 + hydrogen atom ([H]), 4.938
C-H: C=Cc1ccc2c(F)[c][nH]c2c1 + hydrogen atom ([H]), 5.242
N-H: C=Cc1ccc2c(c1)[N]C=C2F + hydrogen atom ([H]), 3.770
C-H: C=Cc1[c]c2[nH]cc(F)c2cc1 + hydrogen atom ([H]), 4.934

### C#CC1CCC(CN)CC1OC(C)=O

C-C: [C]#C + CC(=O)OC1[CH]CCC(CN)C1, 5.420
C-C: C#CC1CC[CH]CC1OC(C)=O + [CH2]N, 3.554
C-N: C#CC1CCC([CH2])CC1OC(C)=O + amino radical ([NH2]), 3.733
C-O: C#CC1[CH]CC(CN)CC1 + CC([O])=O, 3.956
C-O: C#CC1CCC(CN)CC1[O] + acetyl radical (C[C]=O), 4.389
C-C: C#CC1CCC(CN)CC1O[C]=O + methyl radical ([CH3]), 4.087
C-H: [C]#CC1CCC(CN)CC1OC(C)=O + hydrogen atom ([H]), 5.773
C-H: C#C[C]1CCC(CN)CC1OC(C)=O + hydrogen atom ([H]), 3.855
C-H: C#CC1[CH]CC(CN)CC1OC(C)=O + hydrogen atom ([H]), 4.333
C-H: C#CC1C[CH]C(CN)CC1OC(C)=O + hydrogen atom ([H]), 4.324
C-H: C#CC1CC[C](CN)CC1OC(C)=O + hydrogen atom ([H]), 4.239
C-H: C#CC1CCC([CH]N)CC1OC(C)=O + hydrogen atom ([H]), 4.015
N-H: C#CC1CCC(C[NH])CC1OC(C)=O + hydrogen atom ([H]), 4.307
C-H: C#CC1CCC(CN)[CH]C1OC(C)=O + hydrogen atom ([H]), 4.369
C-H: C#CC1CCC(CN)C[C]1OC(C)=O + hydrogen atom ([H]), 4.365
C-H: C#CC1CCC(CN)CC1OC([CH2])=O + hydrogen atom ([H]), 4.307

### OB(O)C[SiH2]OC(F)(F)F

B-O: hydroxyl radical ([OH]) + O[B]C[SiH2]OC(F)(F)F, 6.497
C-B: O[B]O + [CH2][SiH2]OC(F)(F)F, 4.649
C-Si: [CH2]B(O)O + FC(F)(F)O[SiH2], 4.026
O-Si: OB(O)C[SiH2] + [O]C(F)(F)F, 5.678
C-O: [O][SiH2]CB(O)O + F[C](F)F, 5.048
C-F: OB(O)C[SiH2]O[C](F)F + fluorine atom ([F]), 5.567
O-H: [O]B(O)C[SiH2]OC(F)(F)F + hydrogen atom ([H]), 5.028
C-H: OB(O)[CH][SiH2]OC(F)(F)F + hydrogen atom ([H]), 4.272
Si-H: OB(O)C[SiH]OC(F)(F)F + hydrogen atom ([H]), 4.085

### CCC(=O)NC1CC2CSCCC2(N(C)c2cccc(NO)n2)C1

C-C: methyl radical ([CH3]) + [CH2]C(=O)NC1CC2CSCCC2(N(C)c2cccc(NO)n2)C1, 3.769
C-C: ethyl radical ([CH2]C) + CN(c1cccc(NO)n1)C12CCSCC1CC(N[C]=O)C2, 3.864
C-N: CC[C]=O + CN(c1cccc(NO)n1)C12CCSCC1CC([NH])C2, 4.397
C-N: CCC([NH])=O + CN(c1cccc(NO)n1)C12C[CH]CC1CSCC2, 4.162
C-N: CCC(=O)NC1C[C]2CCSCC2C1 + C[N]c1cccc(NO)n1, 2.857
C-N: CCC(=O)NC1CC2CSCCC2([N]c2cccc(NO)n2)C1 + methyl radical ([CH3]), 2.795
C-N: CCC(=O)NC1CC2CSCCC2([N]C)C1 + ONc1ccc[c]n1, 3.956
C-N: CCC(=O)NC1CC2CSCCC2(N(C)c2ccc[c]n2)C1 + [NH]O, 3.647
N-O: CCC(=O)NC1CC2CSCCC2(N(C)c2cccc([NH])n2)C1 + hydroxyl radical ([OH]), 2.364
C-H: [CH2]CC(=O)NC1CC2CSCCC2(N(C)c2cccc(NO)n2)C1 + hydrogen atom ([H]), 4.439
C-H: C[CH]C(=O)NC1CC2CSCCC2(N(C)c2cccc(NO)n2)C1 + hydrogen atom ([H]), 4.073
N-H: CCC(=O)[N]C1CC2CSCCC2(N(C)c2cccc(NO)n2)C1 + hydrogen atom ([H]), 4.685
C-H: CCC(=O)N[C]1CC2CSCCC2(N(C)c2cccc(NO)n2)C1 + hydrogen atom ([H]), 4.051
C-H: CCC(=O)NC1[CH]C2CSCCC2(N(C)c2cccc(NO)n2)C1 + hydrogen atom ([H]), 4.340
C-H: CCC(=O)NC1C[C]2CSCCC2(N(C)c2cccc(NO)n2)C1 + hydrogen atom ([H]), 4.073
C-H: CCC(=O)NC1CC2[CH]SCCC2(N(C)c2cccc(NO)n2)C1 + hydrogen atom ([H]), 3.974
C-H: CCC(=O)NC1CC2CS[CH]CC2(N(C)c2cccc(NO)n2)C1 + hydrogen atom ([H]), 3.926
C-H: CCC(=O)NC1CC2CSC[CH]C2(N(C)c2cccc(NO)n2)C1 + hydrogen atom ([H]), 4.266
C-H: [CH2]N(c1cccc(NO)n1)C12CCSCC1CC(NC(=O)CC)C2 + hydrogen atom ([H]), 4.024
C-H: CCC(=O)NC1CC2CSCCC2(N(C)c2[c]ccc(NO)n2)C1 + hydrogen atom ([H]), 5.018
C-H: CCC(=O)NC1CC2CSCCC2(N(C)c2c[c]cc(NO)n2)C1 + hydrogen atom ([H]), 4.878
C-H: CCC(=O)NC1CC2CSCCC2(N(C)c2cc[c]c(NO)n2)C1 + hydrogen atom ([H]), 5.000
N-H: CCC(=O)NC1CC2CSCCC2(N(C)c2cccc([N]O)n2)C1 + hydrogen atom ([H]), 3.498
O-H: CCC(=O)NC1CC2CSCCC2(N(C)c2cccc(N[O])n2)C1 + hydrogen atom ([H]), 3.138
C-H: CCC(=O)NC1[CH]C2(N(C)c3cccc(NO)n3)CCSCC2C1 + hydrogen atom ([H]), 4.272

### CC1CCC1Cc1ccccc1

C-C: methyl radical ([CH3]) + [CH]1CCC1Cc1ccccc1, 3.972
C-C: CC1[CH]CC1 + benzyl radical ([CH2]c1ccccc1), 3.464
C-C: [CH2]C1CCC1C + phenyl radical ([c]1ccccc1), 4.444
C-H: [CH2]C1CCC1Cc1ccccc1 + hydrogen atom ([H]), 4.364
C-H: C[C]1CCC1Cc1ccccc1 + hydrogen atom ([H]), 4.281
C-H: CC1[CH]CC1Cc1ccccc1 + hydrogen atom ([H]), 4.360
C-H: CC1C[CH]C1Cc1ccccc1 + hydrogen atom ([H]), 4.358
C-H: CC1CC[C]1Cc1ccccc1 + hydrogen atom ([H]), 4.299
C-H: CC1CCC1[CH]c1ccccc1 + hydrogen atom ([H]), 3.803
C-H: CC1CCC1Cc1[c]cccc1 + hydrogen atom ([H]), 4.874
C-H: CC1CCC1Cc1c[c]ccc1 + hydrogen atom ([H]), 4.873
C-H: CC1CCC1Cc1cc[c]cc1 + hydrogen atom ([H]), 4.893